Computed vibrations (isolated molecules, harmonic)

**COC(=O)c1c(OC(=O)c2ccnnc2C=O)cnn1C(F)F, C12H8F2N4O5**

Harmonic vibrations (cm^-1): 16, 28, 32, 46, 58, 90, 103, 111, 119, 129, 131, 154, 162, 196, 208, 215, 244, 265, 305, 334, 345, 358, 403, 429, 461, 475, 490, 544, 586, 624, 650, 665, 677, 680, 725, 762, 786, 790, 830, 842, 860, 884, 891, 912, 999, 1009, 1020, 1053, 1079, 1109, 1131, 1137, 1147, 1151, 1186, 1193, 1206, 1230, 1263, 1274, 1311, 1348, 1360, 1397, 1404, 1409, 1427, 1453, 1476, 1477, 1498, 1506, 1533, 1589, 1614, 1623, 1760, 1766, 1838, 3010, 3070, 3155, 3163, 3192, 3200, 3214, 3275
Zero-point energy: 543.5 kJ/mol
Entropy at 298.15 K (vibrations below 60 cm^-1 counted as 60): 624.0 J/(mol K)
Rotational constants (GHz): 0.563, 0.153, 0.127

**O=C1OC[C@H](CO)[C@H]1CF, C6H9FO3**

Harmonic vibrations (cm^-1): 55, 104, 153, 180, 186, 235, 289, 319, 411, 460, 486, 549, 596, 668, 714, 832, 912, 953, 987, 1034, 1065, 1086, 1102, 1125, 1146, 1171, 1194, 1217, 1241, 1278, 1284, 1315, 1334, 1386, 1400, 1421, 1432, 1451, 1515, 1522, 1530, 1846, 2992, 3021, 3045, 3055, 3080, 3084, 3141, 3149, 3807
Zero-point energy: 404.1 kJ/mol
Entropy at 298.15 K (vibrations below 60 cm^-1 counted as 60): 400.3 J/(mol K)
Rotational constants (GHz): 1.864, 1.130, 0.733

**O=C1OC[C@H](CO)[C@@H]1CF, C6H9FO3**

Harmonic vibrations (cm^-1): 64, 93, 133, 170, 185, 220, 251, 304, 330, 441, 466, 586, 601, 719, 736, 832, 896, 926, 1000, 1004, 1040, 1068, 1090, 1107, 1154, 1183, 1198, 1222, 1248, 1262, 1275, 1289, 1333, 1357, 1382, 1405, 1432, 1468, 1524, 1532, 1536, 1838, 2998, 3046, 3064, 3070, 3078, 3111, 3139, 3162, 3862
Zero-point energy: 403.3 kJ/mol
Entropy at 298.15 K (vibrations below 60 cm^-1 counted as 60): 405.6 J/(mol K)
Rotational constants (GHz): 1.450, 1.302, 0.792

**C=CC/C=C(/C1CC1)N(C)C, C10H17N**

Harmonic vibrations (cm^-1): 47, 70, 86, 95, 131, 178, 198, 222, 240, 261, 296, 356, 359, 393, 487, 520, 557, 607, 681, 726, 794, 839, 854, 888, 908, 931, 935, 956, 1011, 1025, 1040, 1052, 1074, 1084, 1086, 1123, 1138, 1145, 1161, 1180, 1205, 1225, 1236, 1261, 1303, 1324, 1342, 1378, 1423, 1446, 1448, 1469, 1476, 1479, 1494, 1504, 1510, 1513, 1525, 1688, 1710, 2950, 2966, 3012, 3066, 3074, 3080, 3137, 3138, 3140, 3141, 3144, 3151, 3156, 3181, 3230, 3236, 3247
Zero-point energy: 656.4 kJ/mol
Entropy at 298.15 K (vibrations below 60 cm^-1 counted as 60): 461.0 J/(mol K)
Rotational constants (GHz): 1.510, 0.762, 0.589

**C=CC/C=C(\C1CC1)N(C)C, C10H17N**

Harmonic vibrations (cm^-1): 48, 66, 84, 110, 128, 179, 200, 236, 258, 286, 333, 353, 370, 407, 488, 528, 568, 604, 640, 722, 804, 830, 848, 890, 906, 930, 940, 968, 976, 1025, 1052, 1061, 1078, 1083, 1097, 1122, 1132, 1134, 1174, 1184, 1207, 1229, 1246, 1266, 1323, 1334, 1355, 1372, 1434, 1443, 1446, 1471, 1474, 1478, 1494, 1506, 1510, 1514, 1528, 1686, 1691, 2960, 2966, 3018, 3070, 3082, 3088, 3128, 3139, 3142, 3143, 3149, 3150, 3152, 3184, 3230, 3237, 3243
Zero-point energy: 657.5 kJ/mol
Entropy at 298.15 K (vibrations below 60 cm^-1 counted as 60): 457.6 J/(mol K)
Rotational constants (GHz): 1.453, 0.819, 0.619

**OCCCS[C@H]1Cc2ccc3ccccc3c2CCS1, C17H20OS2**

Harmonic vibrations (cm^-1): 23, 24, 31, 41, 65, 97, 124, 132, 159, 197, 207, 222, 222, 246, 271, 287, 322, 355, 371, 401, 420, 445, 466, 476, 495, 529, 543, 550, 616, 641, 669, 683, 717, 729, 742, 753, 777, 782, 810, 832, 841, 868, 881, 905, 912, 927, 959, 967, 975, 983, 996, 1021, 1042, 1052, 1067, 1092, 1095, 1109, 1153, 1161, 1169, 1182, 1189, 1204, 1207, 1227, 1239, 1245, 1257, 1277, 1287, 1299, 1301, 1325, 1332, 1343, 1361, 1386, 1399, 1413, 1425, 1453, 1463, 1470, 1474, 1483, 1484, 1508, 1518, 1527, 1553, 1619, 1644, 1669, 3004, 3012, 3039, 3049, 3054, 3055, 3069, 3075, 3088, 3094, 3098, 3119, 3123, 3167, 3174, 3186, 3188, 3202, 3217, 3861
Zero-point energy: 875.0 kJ/mol
Entropy at 298.15 K (vibrations below 60 cm^-1 counted as 60): 589.9 J/(mol K)
Rotational constants (GHz): 0.754, 0.122, 0.117